# Geometry, computed (gas phase, Å, at the energy minimum)

## COc1sc(CNc2cncn2C(=O)OCO)cc1S, C11H13N3O4S2

33
COc1sc(CNc2cncn2C(=O)OCO)cc1S C11H13N3O4S2
C -5.2732 0.1764 0.3314
O -4.1788 0.4061 -0.5635
C -3.0950 0.9267 0.0590
S -1.8585 -0.1005 0.7095
C -0.9373 1.2647 1.2203
C 0.3731 1.0843 1.9345
N 1.3039 0.1730 1.3020
C 1.7394 0.4900 0.0371
C 1.7337 1.6508 -0.6781
N 2.4135 1.4856 -1.8824
C 2.8141 0.2591 -1.9109
N 2.4334 -0.4305 -0.7555
C 2.5992 -1.7736 -0.4951
O 2.1214 -2.3427 0.4625
O 3.3455 -2.3594 -1.4273
C 3.5052 -3.7839 -1.2205
O 4.2693 -4.0659 -0.1138
C -1.5488 2.4353 0.8860
C -2.7980 2.2481 0.2196
S -3.8084 3.5743 -0.3307
H -6.0866 -0.2112 -0.2732
H -4.9924 -0.5538 1.0902
H -5.5711 1.1091 0.8104
H 0.2079 0.7139 2.9456
H 0.8438 2.0656 2.0243
H 1.1483 -0.8122 1.4476
H 1.2850 2.5898 -0.4127
H 3.3623 -0.2314 -2.6933
H 4.0397 -4.1174 -2.1007
H 2.5078 -4.2159 -1.1644
H 3.7216 -3.8966 0.6592
H -1.1204 3.4062 1.0910
H -4.4997 2.8364 -1.2079

Rotational constants (GHz): 0.571, 0.132, 0.121

## C[C@H]1Nc2ncc(S)nc2[C@H]2CC[C@H]12, C10H13N3S

27
C[C@H]1Nc2ncc(S)nc2[C@H]2CC[C@H]12 C10H13N3S
C 1.6057 1.0006 2.5213
C 1.0106 1.1429 1.1337
N 1.7322 0.2786 0.1810
C 1.1497 -0.5777 -0.7288
N 1.9175 -1.5254 -1.2560
C 1.3436 -2.3299 -2.1573
C 0.0103 -2.2087 -2.5185
S -0.6882 -3.3300 -3.6902
N -0.7726 -1.2555 -1.9906
C -0.2124 -0.4418 -1.1170
C -0.9063 0.6640 -0.4179
C -2.3480 0.7783 0.1122
C -1.7288 1.4924 1.3533
C -0.4313 0.7226 1.0335
H 1.4903 -0.0221 2.8807
H 2.6668 1.2514 2.5228
H 1.1014 1.6735 3.2140
H 1.1046 2.1849 0.8094
H 2.6714 0.0095 0.4247
H 1.9693 -3.0982 -2.5918
H -1.8937 -2.7548 -3.6583
H -0.6393 1.6144 -0.8939
H -3.0722 1.3198 -0.4889
H -2.7472 -0.1985 0.3804
H -2.1916 1.3348 2.3238
H -1.6158 2.5605 1.1667
H -0.5260 -0.2856 1.4517

Rotational constants (GHz): 1.251, 0.395, 0.311